# Reaction enthalpies from bond strengths, calculated (gas phase, 298.15 K, bond dissociation enthalpies in kJ/mol, ±3 kJ/mol)

C=CCOCC=Cc1ccccc1 + ClCl -> C=CCOCCl + ClC=Cc1ccccc1
Broken: C-C in C=CCOCC=Cc1ccccc1 408.4, Cl-Cl in ClCl 242.0
Formed: C-Cl in C=CCOCCl 351.0, C-Cl in ClC=Cc1ccccc1 395.4
ΔH = 650.4 - 746.4 = -96.0 kJ/mol